Computed proton affinities (isolated molecules, 298.15 K, ±2 kJ/mol)

CSCC(C)C=O:

ion formed	atom	proton affinity (kJ/mol)
C[SH+]CC(C)C=O	S	860.6
CSCC(C)C=[OH+]	O	843.8

N#CCOC(=O)NCN:

ion formed	atom	proton affinity (kJ/mol)
N#CCOC(=O)NC[NH3+]	N	898.2
N#CCOC(=[OH+])NCN	O	829.7

O=CN1CCC(O)CC1:

ion formed	atom	proton affinity (kJ/mol)
OC1CCN(C=[OH+])CC1	O	908.2